## Geometry, calculated (isolated molecules, Å, at the energy minimum)

21
C9H7N3OS
H -0.5139 4.2610 -1.5459
N -1.1754 2.4374 -0.8686
C -0.8242 1.3520 -0.1775
O 1.9997 -0.0661 1.6025
C -1.4649 -2.3881 -0.4413
H -1.0981 -0.7296 1.6657
H 0.2589 -1.7246 2.2029
C -0.2383 3.3761 -0.9884
C -0.1200 -1.1187 1.3818
N -1.3828 -3.0955 -1.5512
H -2.4438 -2.1954 -0.0218
S 0.1976 -3.2424 -1.9698
C 1.3310 2.2553 0.1856
N 1.0046 3.3474 -0.4996
H 2.3304 2.1988 0.5958
H 1.8564 -2.1764 -0.5078
C -0.2446 -1.9341 0.1227
C 0.4374 1.2035 0.3878
C 0.8033 -2.3544 -0.6598
H -1.5803 0.5824 -0.0867
C 0.8672 0.0114 1.1734
SMILES: O=C(Cc1cnsc1)c1cncnc1

24
C10H9N3OS
C -1.9824 1.1793 -1.3070
C 2.9804 -1.9322 -0.5811
C 1.2530 -0.3520 -0.0441
C 1.7965 -1.2866 -0.9253
C -0.7917 0.2185 -1.3456
H 1.2976 -1.4990 -1.8550
C -4.0145 0.8353 0.2706
C 3.6275 -1.6627 0.6178
H -1.6172 2.1684 -1.5887
N -2.0985 1.7830 1.0805
H 3.5673 -0.5057 2.4288
H 3.3974 -2.6557 -1.2675
N -4.4071 1.0206 1.5187
S -3.1636 1.7009 2.3079
H 4.5463 -2.1716 0.8700
H -0.2182 1.0113 0.4157
O -0.6528 -0.5551 -2.2725
C 1.9000 -0.0774 1.1635
H -4.6834 0.3888 -0.4494
H 1.4738 0.6496 1.8434
H -2.6679 0.8404 -2.0785
C -2.6888 1.2709 0.0080
N 0.0672 0.3598 -0.3011
C 3.0791 -0.7286 1.4909
SMILES: O=C(Cc1cnsn1)Nc1ccccc1

21
C9H7N3OS
H 3.1916 0.3871 -1.1024
H 0.0178 2.3510 0.2184
N -2.0462 -0.8687 1.5416
C 0.7199 1.8187 -0.4194
C 0.0376 0.6980 -1.1891
N 1.8060 1.3626 1.7470
N 3.7990 0.1729 0.8829
H -2.8966 -2.8820 -1.0209
H -1.2983 -1.3561 -2.2326
H -0.7387 0.7077 1.4809
C 2.9729 0.5815 -0.0629
H 1.1207 2.5049 -1.1628
S 3.1506 0.6328 2.3018
C -0.9050 -0.2046 -0.4712
H -3.3052 -2.4815 1.3939
C -2.3954 -2.0712 -0.5134
O 0.2880 0.5290 -2.3648
C -2.6244 -1.8460 0.8424
C 1.8278 1.2677 0.4273
C -1.2024 -0.0676 0.8850
C -1.5197 -1.2363 -1.1817
SMILES: O=C(Cc1cnsn1)c1cccnc1

21
C8H6N4O3
N 3.1162 0.6537 -2.2297
N -2.9093 -1.4651 2.5299
C -1.2142 0.0614 1.9886
H 2.2426 0.0265 0.2969
H 1.6506 1.6176 -0.0636
C 3.0652 0.3826 -3.4880
O 1.8750 -0.0719 -3.9229
C 1.5270 0.5651 -0.3262
C 1.8358 0.3543 -1.7658
O 0.0148 0.3480 1.4431
H -4.4009 -0.5574 3.6479
H -1.2602 -2.0327 1.4178
C -3.4558 -0.4049 3.1481
N -1.7929 1.0594 2.6081
C 1.0890 -0.0859 -2.8026
C 0.1480 0.1579 0.0932
H 0.0769 -0.4173 -2.9143
O -0.7360 -0.2624 -0.5958
N -2.9603 0.8201 3.2180
H 3.8485 0.4767 -4.2179
C -1.7599 -1.2258 1.9355
SMILES: O=C(Cc1cocn1)Oc1cncnn1

40
C14H16F4N2O4
F 2.9248 -2.6044 -3.6702
O -0.6768 -2.5959 1.0913
O -4.5959 0.4429 0.9688
C 2.7534 0.5509 -0.8019
O 4.5720 1.3972 1.6485
H -1.0428 -1.3136 -1.8577
C 0.9093 1.5211 0.2642
C 2.4584 -1.4735 -3.1819
H -3.2101 -2.2566 -0.1373
H -4.8562 -0.5954 -0.7860
C -3.0462 -1.2524 1.7526
C -0.3747 -1.6100 -1.0499
C -4.4726 -0.7265 1.7617
H -4.3446 1.1097 -0.9113
H -5.1559 -1.4976 1.3801
H 4.8522 1.1264 2.5236
H 0.1820 -2.4993 -1.3339
H -2.2069 0.4721 -0.2089
C 1.9047 -0.4909 -1.1490
C 3.6933 2.5054 1.7691
H 3.7940 0.5168 -1.0900
H 2.5236 3.6789 0.4173
H 2.8896 2.2932 2.4790
H 3.9337 2.9067 -0.3094
F 1.2538 -1.2449 -3.7061
O 2.4174 -1.5917 -1.8378
H 4.2316 3.3933 2.1093
C 2.2581 1.6185 -0.0714
N 0.0969 0.5448 -0.0382
N -2.8422 -0.2615 -0.5082
H -2.3828 -0.5261 2.2259
C -2.6078 -1.4495 0.3056
F 3.2514 -0.4781 -3.5803
H -2.9759 -2.1866 2.3086
C -4.2037 0.1805 -0.3676
F 0.3704 2.5137 0.9806
H -4.7910 -0.4545 2.7651
C 3.1106 2.7621 0.3901
C -1.1717 -1.9370 0.2064
C 0.5765 -0.4881 -0.7509
SMILES: O=C(Cc1nc(F)c(CCO)cc1OC(F)(F)F)[C@H]1CCOCN1